Geometry and vibrations, calculated (isolated molecules, Å, at the energy minimum):

CN[C@H]1CC[C@H](CN)C[C@@H](P(C)C)[C@H]1Cl, C11H24ClN2P

Vibrational wavenumbers, cm⁻¹: 45, 51, 68, 78, 97, 106, 145, 169, 176, 190, 194, 218, 222, 230, 243, 252, 265, 280, 283, 314, 352, 376, 437, 461, 497, 538, 550, 584, 684, 707, 724, 768, 792, 819, 828, 836, 857, 870, 896, 914, 929, 964, 980, 990, 1005, 1024, 1052, 1061, 1106, 1125, 1135, 1144, 1152, 1171, 1179, 1181, 1210, 1225, 1266, 1278, 1299, 1312, 1319, 1327, 1331, 1342, 1345, 1357, 1365, 1378, 1398, 1410, 1420, 1426, 1458, 1465, 1469, 1476, 1481, 1488, 1492, 1494, 1498, 1505, 1518, 1535, 1659, 2976, 2981, 2983, 2994, 3011, 3018, 3019, 3020, 3026, 3040, 3046, 3058, 3069, 3087, 3089, 3092, 3107, 3107, 3118, 3121, 3134, 3500, 3519, 3587
Zero-point energy: 912.5 kJ/mol
Entropy at 298.15 K (vibrations below 60 cm^-1 counted as 60): 573.4 J/(mol K)
Rotational constants (GHz): 0.483, 0.416, 0.277

39
CN[C@H]1CC[C@H](CN)C[C@@H](P(C)C)[C@H]1Cl
H -1.302 -2.082 -0.212
H 2.003 -2.151 -1.571
C -2.494 -1.486 -1.872
C 0.000 -1.367 -1.734
C 0.827 -0.150 1.019
C 0.827 3.139 1.422
H -3.833 -2.132 -0.473
C 1.194 -1.839 -0.909
H 1.650 2.651 1.943
H -2.485 -0.711 -2.643
C 1.809 -0.839 0.061
H -4.539 -1.482 -1.781
H 1.423 0.462 1.694
N 2.919 -1.501 0.728
H 4.587 -1.219 1.938
H 3.203 -0.262 2.471
H -1.253 3.268 -0.608
H -2.708 2.674 0.222
H 1.129 3.348 0.393
C 3.725 -0.653 1.590
C -1.476 0.059 -0.188
H 2.239 -0.014 -0.522
C -0.211 0.744 0.337
H 2.557 -2.286 1.257
H 0.221 -0.414 -2.226
H 0.897 -2.728 -0.344
N -3.758 -1.381 -1.147
C -1.732 3.131 0.364
H 0.637 4.084 1.930
H -2.172 -0.094 0.637
C -1.304 -1.266 -0.942
P -0.702 2.115 1.498
H 0.316 1.214 -0.504
Cl 0.068 -1.353 2.124
H -2.365 -2.449 -2.382
H -1.882 4.110 0.821
H 4.095 0.193 1.010
H -0.144 -2.094 -2.539
H -1.968 0.762 -0.863

CN[C@H]1CC[C@H](CN)C[C@@H](P(C)C)[C@@H]1Cl, C11H24ClN2P

Vibrational wavenumbers, cm⁻¹: 30, 59, 74, 78, 94, 119, 138, 173, 189, 193, 207, 224, 230, 235, 249, 259, 278, 289, 303, 317, 352, 399, 424, 445, 456, 504, 595, 615, 681, 711, 727, 770, 786, 817, 829, 846, 854, 874, 882, 898, 918, 939, 962, 964, 1012, 1045, 1065, 1068, 1089, 1112, 1120, 1137, 1157, 1166, 1178, 1199, 1217, 1220, 1250, 1278, 1296, 1298, 1316, 1329, 1333, 1335, 1355, 1357, 1383, 1390, 1397, 1407, 1416, 1420, 1458, 1464, 1469, 1476, 1480, 1489, 1492, 1495, 1499, 1505, 1509, 1536, 1665, 2982, 2989, 3002, 3016, 3021, 3024, 3025, 3032, 3038, 3049, 3059, 3065, 3070, 3081, 3086, 3089, 3109, 3112, 3124, 3125, 3126, 3503, 3531, 3592
Zero-point energy: 913.5 kJ/mol
Entropy at 298.15 K (vibrations below 60 cm^-1 counted as 60): 569.4 J/(mol K)
Rotational constants (GHz): 0.529, 0.372, 0.274

39
CN[C@H]1CC[C@H](CN)C[C@@H](P(C)C)[C@@H]1Cl
H -2.322 -0.135 -1.866
H -0.062 -3.285 2.270
H 0.004 2.732 -2.489
H -0.862 -0.859 -2.515
C 0.976 -1.190 0.749
H 2.219 1.320 2.992
C -1.251 -1.333 -0.459
H -0.794 -4.711 1.532
C 0.914 0.771 -0.964
H -0.007 1.285 -3.473
C -0.649 -3.639 1.414
C 1.188 1.024 3.191
C -0.551 1.812 -2.684
C 0.638 2.976 1.290
H -1.074 1.512 -0.636
N -0.039 -3.391 0.115
H 2.176 0.564 0.734
H 1.720 3.047 1.166
H 0.650 -1.988 -1.200
H -1.949 -2.145 -0.665
H 0.800 1.618 4.018
H 1.178 -0.020 3.503
H 0.332 3.646 2.093
C 0.122 -1.986 -0.245
C 1.141 0.318 0.486
Cl 2.613 -1.966 0.812
H 0.580 -1.347 1.752
N -1.853 2.190 -3.218
H -2.406 2.652 -2.508
H 1.423 1.730 -1.080
H 0.152 3.310 0.374
C -1.279 -0.359 -1.633
C -0.538 0.954 -1.414
H -2.374 1.375 -3.510
H -1.629 -3.166 1.456
H 1.427 0.083 -1.644
H 0.869 -3.835 0.086
P 0.112 1.268 1.720
H -1.596 -0.831 0.449

CN[C@H]1CC[C@H](CO)[C@H](NC(C)=O)S1, C9H18N2O2S

Vibrational wavenumbers, cm⁻¹: 52, 53, 71, 82, 102, 116, 175, 183, 187, 212, 229, 249, 266, 303, 336, 348, 406, 430, 456, 470, 521, 564, 587, 605, 638, 651, 691, 759, 798, 853, 864, 939, 966, 976, 1001, 1016, 1037, 1058, 1064, 1087, 1103, 1112, 1150, 1157, 1160, 1187, 1226, 1238, 1243, 1264, 1292, 1296, 1318, 1344, 1358, 1382, 1397, 1405, 1408, 1412, 1462, 1463, 1479, 1488, 1494, 1495, 1499, 1509, 1511, 1532, 1536, 1726, 3002, 3012, 3015, 3031, 3036, 3046, 3059, 3070, 3079, 3088, 3090, 3100, 3136, 3141, 3154, 3543, 3646, 3689
Zero-point energy: 729.6 kJ/mol
Entropy at 298.15 K (vibrations below 60 cm^-1 counted as 60): 521.2 J/(mol K)
Rotational constants (GHz): 1.005, 0.383, 0.327

32
CN[C@H]1CC[C@H](CO)[C@H](NC(C)=O)S1
O -3.429 0.846 0.381
H 0.266 1.511 -1.575
C -0.834 2.546 -0.080
H 3.065 0.036 0.397
H 2.448 0.318 -1.232
H 0.924 0.923 1.346
H 3.752 -1.432 -1.915
H 3.552 -3.165 -2.105
H 1.211 -1.519 0.850
H -3.372 0.353 3.076
O -1.936 2.822 -0.911
C -0.903 0.069 -0.568
H -0.180 3.418 -0.111
H 1.998 -3.244 -0.442
H -1.732 0.231 -1.256
H -2.613 -1.224 2.795
C 1.216 1.155 0.316
N 2.441 -2.344 -0.557
C 2.157 0.076 -0.208
H -4.250 -0.886 2.190
H -2.649 2.231 -0.631
H 2.287 -2.065 -2.682
C 1.525 -1.303 -0.174
H -1.039 -0.977 1.273
C -2.747 0.095 1.068
H -1.147 2.411 0.962
C -0.034 1.330 -0.539
H 1.749 2.106 0.355
S -0.001 -1.355 -1.229
N -1.483 -0.259 0.729
C -3.264 -0.465 2.367
C 3.024 -2.239 -1.892

CN[C@H]1CC[C@H](CO)[C@@H](NC(C)=O)S1, C9H18N2O2S

Vibrational wavenumbers, cm⁻¹: 46, 53, 64, 84, 104, 113, 165, 180, 186, 200, 230, 255, 268, 315, 322, 361, 412, 413, 469, 471, 478, 528, 605, 632, 639, 656, 660, 760, 834, 849, 874, 925, 972, 982, 995, 1017, 1023, 1062, 1066, 1105, 1123, 1124, 1143, 1159, 1165, 1194, 1204, 1229, 1253, 1259, 1284, 1302, 1315, 1333, 1349, 1386, 1398, 1402, 1410, 1411, 1459, 1463, 1479, 1484, 1495, 1495, 1500, 1505, 1510, 1528, 1549, 1723, 3007, 3009, 3024, 3026, 3037, 3046, 3060, 3077, 3080, 3085, 3087, 3087, 3130, 3142, 3154, 3525, 3632, 3692
Zero-point energy: 729.1 kJ/mol
Entropy at 298.15 K (vibrations below 60 cm^-1 counted as 60): 523.5 J/(mol K)
Rotational constants (GHz): 0.965, 0.385, 0.303

32
CN[C@H]1CC[C@H](CO)[C@@H](NC(C)=O)S1
H -1.484 -3.727 1.182
C 1.308 -1.725 -1.236
H 0.702 -1.811 -2.143
H 0.345 0.592 1.132
H 2.401 -0.212 -0.158
H 1.082 -2.154 0.858
H 2.445 -0.032 -1.896
H 1.925 2.298 -1.772
C 1.792 -0.292 -1.061
H -2.171 1.218 -0.221
O 2.041 2.364 0.246
C 0.674 0.745 -0.986
H 0.060 0.681 -1.892
H -3.000 3.218 2.160
C -0.546 -4.214 0.898
C 1.265 2.155 -0.915
C -1.309 2.513 1.101
S -1.003 -1.165 0.188
H -0.440 -3.693 -1.079
C 0.495 -2.227 -0.061
C -2.581 3.317 1.160
H 2.162 -2.395 -1.347
N 0.120 -3.599 -0.242
O -0.318 2.834 1.745
C -0.233 0.486 0.214
H -2.339 4.364 1.001
H 0.468 2.901 -0.987
H 1.423 2.585 0.956
H 0.125 -4.183 1.755
H -3.322 2.997 0.431
H -0.749 -5.257 0.666
N -1.337 1.420 0.303

CN[C@H]1CC[C@@H](CO)[C@H](NC(C)=O)S1, C9H18N2O2S

Vibrational wavenumbers, cm⁻¹: 42, 55, 60, 83, 109, 118, 177, 185, 190, 220, 231, 260, 281, 320, 355, 364, 404, 422, 452, 477, 520, 570, 590, 631, 639, 649, 677, 733, 832, 847, 897, 908, 940, 968, 985, 1011, 1015, 1062, 1087, 1095, 1116, 1122, 1138, 1156, 1166, 1176, 1218, 1242, 1243, 1267, 1279, 1308, 1317, 1341, 1351, 1382, 1394, 1397, 1410, 1411, 1458, 1460, 1477, 1479, 1491, 1496, 1498, 1510, 1516, 1533, 1549, 1722, 3007, 3010, 3027, 3039, 3044, 3058, 3064, 3077, 3079, 3082, 3083, 3096, 3130, 3137, 3161, 3547, 3631, 3691
Zero-point energy: 730.0 kJ/mol
Entropy at 298.15 K (vibrations below 60 cm^-1 counted as 60): 519.2 J/(mol K)
Rotational constants (GHz): 0.860, 0.436, 0.366

32
CN[C@H]1CC[C@@H](CO)[C@H](NC(C)=O)S1
N -1.753 1.185 1.982
H 2.939 0.508 -3.919
C 0.002 -1.430 -0.099
H -1.536 -2.618 0.787
H 0.588 -1.952 -2.119
H 0.810 -2.052 0.303
C -1.537 2.609 2.181
C 2.993 0.842 -2.887
H -0.703 -2.942 -1.444
C -1.019 -1.128 2.235
H 3.808 0.333 -2.377
N 1.697 0.167 -0.953
C 0.508 0.013 -0.141
H -0.221 -1.720 2.686
C 1.658 0.607 -2.233
H -0.872 -0.372 -2.513
H -2.424 3.150 1.862
C -0.321 -1.923 -1.512
H -2.037 0.996 1.030
C -1.231 -1.570 0.792
H -1.389 2.799 3.244
H 2.590 0.003 -0.521
H -2.057 -1.020 0.335
O 0.605 0.816 -2.824
H -0.256 0.650 -0.586
H 3.193 1.912 -2.887
H -0.668 2.995 1.640
H -0.408 0.573 3.405
H -1.932 -1.297 2.807
C -0.658 0.344 2.368
S 0.948 0.668 1.499
O -1.318 -1.146 -2.142

CN[C@H]1CC[C@H](Cc2cnnnc2)C[C@@H]2C[C@H](C#N)CC[C@@H]21, C17H25N5

Vibrational wavenumbers, cm⁻¹: 27, 34, 43, 53, 82, 89, 109, 140, 154, 165, 179, 198, 227, 260, 278, 284, 295, 320, 323, 350, 371, 372, 378, 420, 435, 451, 475, 502, 544, 560, 585, 619, 633, 674, 692, 753, 788, 791, 820, 838, 848, 856, 864, 896, 919, 936, 940, 948, 953, 972, 989, 998, 1007, 1015, 1035, 1068, 1075, 1081, 1090, 1093, 1101, 1108, 1129, 1131, 1136, 1157, 1168, 1182, 1189, 1190, 1203, 1214, 1248, 1257, 1265, 1270, 1290, 1301, 1305, 1314, 1330, 1343, 1349, 1352, 1366, 1370, 1379, 1385, 1389, 1392, 1394, 1400, 1409, 1412, 1413, 1424, 1460, 1480, 1485, 1488, 1490, 1494, 1497, 1499, 1505, 1508, 1527, 1572, 1620, 2284, 2978, 2981, 2992, 3000, 3004, 3017, 3022, 3028, 3032, 3034, 3037, 3039, 3056, 3065, 3072, 3074, 3079, 3082, 3085, 3095, 3098, 3122, 3169, 3174, 3510
Zero-point energy: 1076.1 kJ/mol
Entropy at 298.15 K (vibrations below 60 cm^-1 counted as 60): 607.1 J/(mol K)
Rotational constants (GHz): 0.433, 0.183, 0.142

47
CN[C@H]1CC[C@H](Cc2cnnnc2)C[C@@H]2C[C@H](C#N)CC[C@@H]21
H -1.640 -0.873 0.058
H 1.200 -3.243 -0.576
H 0.967 -1.909 -2.493
N 0.103 3.491 1.344
H 0.326 3.445 -1.953
C 0.927 -1.809 0.986
N 1.269 -2.854 1.952
H -0.736 1.543 -0.666
N -2.166 2.521 -4.602
H 1.827 -1.188 0.895
H -0.855 -1.638 2.136
C 0.447 -0.035 2.676
C 2.561 -3.479 1.724
C 0.949 -1.367 -1.544
H 1.011 -0.652 3.374
H -1.366 0.642 -4.715
H -2.745 0.085 1.891
C 0.606 -2.341 -0.417
H -2.208 2.157 2.963
H 1.971 -1.007 -1.380
H 2.697 -3.904 0.721
C -0.589 0.797 3.414
H 1.535 1.229 -2.397
H -0.115 1.441 4.155
N -2.138 3.724 -4.050
C -1.286 1.598 -4.212
H 3.344 -2.738 1.880
H 0.757 0.939 -0.006
H 0.539 -3.556 1.952
C -1.409 1.639 2.430
H -0.941 -0.511 -2.071
H 2.707 -4.277 2.450
C -2.036 0.729 1.365
C -0.571 2.683 1.826
H 0.917 0.165 -3.653
C -0.326 1.830 -3.241
C -0.205 0.622 -0.420
H -1.284 0.142 3.945
C 0.033 -0.156 -1.711
C -1.030 -0.156 0.616
C -0.363 3.114 -2.721
H -2.608 1.323 0.651
C -0.176 -0.947 1.618
H 1.164 0.638 2.194
N -1.250 4.030 -3.122
C 0.626 0.767 -2.790
H -0.441 -2.653 -0.475